**Conformers, calculated (isolated molecules, atoms numbered as in the SMILES, hydrogens last, ±0.004 eV)**

CC(C)[C@H]1[C@H](/C=N\O)CCO[C@H]2CCN[C@@]12Cl

| conformer | shape | energy above the lowest (eV) |
| --- | --- | --- |
| 1 | C1-C2-C4-C5 -50°; C4-C5-C6-N7 150°; C6-N7-O8-H28 -177° | 0.000 |
| 2 | C1-C2-C4-C5 -55°; C4-C5-C6-N7 137°; C6-N7-O8-H28 -178° | 0.029 |
| 3 | C1-C2-C4-C5 156°; C4-C5-C6-N7 158°; C6-N7-O8-H28 -177° | 0.070 |
| 4 | C1-C2-C4-C5 69°; C4-C5-C6-N7 146°; C6-N7-O8-H28 -178° | 0.080 |
| 5 | C1-C2-C4-C5 -55°; C4-C5-C6-N7 -68°; C6-N7-O8-H28 179° | 0.096 |

CC(C)(C)NC(=O)n1nc(Br)nc1C(F)F

| conformer | shape | energy above the lowest (eV) |
| --- | --- | --- |
| 1 | C1-C2-N5-C6 -179°; C2-N5-C6-O7 0°; N5-C6-N8-N9 5°; N12-C13-C14-F15 -101° | 0.000 |
| 2 | C1-C2-N5-C6 61°; C2-N5-C6-O7 0°; N5-C6-N8-N9 0°; N12-C13-C14-F15 -119° | 0.056 |

C=COC/C=C\B(O)O

| conformer | shape | energy above the lowest (eV) |
| --- | --- | --- |
| 1 | C1-C2-O3-C4 0°; C2-O3-C4-C5 -180°; O3-C4-C5-C6 -178°; C5-C6-B7-O8 179°; C6-B7-O8-H17 0° | 0.000 |
| 2 | C1-C2-O3-C4 -169°; C2-O3-C4-C5 76°; O3-C4-C5-C6 -129°; C5-C6-B7-O8 5°; C6-B7-O8-H17 179° | 0.097 |
| 3 | C1-C2-O3-C4 0°; C2-O3-C4-C5 180°; O3-C4-C5-C6 -178°; C5-C6-B7-O8 180°; C6-B7-O8-H17 180° | 0.104 |

O=C(O)Oc1c(NC(=O)c2ccsn2)cc(/C=N/O)nc1Cl

| conformer | shape | energy above the lowest (eV) |
| --- | --- | --- |
| 1 | O1-C2-O3-H23 0°; O1-C2-O4-C5 -6°; C2-O4-C5-C6 107°; C5-C6-N7-C8 -178°; C6-N7-C8-O9 1° | 0.000 |
| 2 | O1-C2-O3-H23 177°; O1-C2-O4-C5 -9°; C2-O4-C5-C6 103°; C5-C6-N7-C8 -175°; C6-N7-C8-O9 -2° | 0.064 |
| 3 | O1-C2-O3-H23 2°; O1-C2-O4-C5 -172°; C2-O4-C5-C6 -110°; C5-C6-N7-C8 177°; C6-N7-C8-O9 0° | 0.089 |
| 4 | O1-C2-O3-H23 -1°; O1-C2-O4-C5 7°; C2-O4-C5-C6 -106°; C5-C6-N7-C8 177°; C6-N7-C8-O9 0° | 0.122 |
| 5 | O1-C2-O3-H23 177°; O1-C2-O4-C5 -10°; C2-O4-C5-C6 104°; C5-C6-N7-C8 -178°; C6-N7-C8-O9 -1° | 0.186 |